Geometry, computed (gas phase, Å, at the energy minimum):

41
C18H21NS
H -1.139 2.896 -3.889
H -0.072 -3.317 -0.039
H 2.092 0.264 2.564
H -0.370 -1.202 -1.382
C 2.173 -0.805 2.777
H -1.652 -1.429 0.254
S -1.718 0.436 1.772
C 0.672 -0.966 -1.174
H 0.599 2.035 1.679
H -4.341 0.368 -2.581
C 1.133 -1.475 0.169
C -3.413 0.881 -2.371
H 0.822 -2.409 3.255
H -3.348 0.244 -0.334
C 0.201 -1.598 1.364
C -1.028 2.249 -1.836
H -3.232 1.686 -4.371
C -2.859 0.804 -1.119
C 2.580 -1.099 0.442
C -1.623 2.307 -3.121
H 2.685 -0.025 0.260
N 3.079 -1.360 1.781
H 0.630 3.533 -2.339
C 0.738 2.884 -0.308
H 3.186 -2.357 1.928
H 0.796 0.114 -1.251
H 1.651 3.422 -0.095
H -1.835 -1.885 1.942
H 2.623 -0.904 3.765
C 0.783 -1.431 2.765
H 1.275 -1.430 -1.958
C 0.651 -2.828 0.601
C -1.019 1.400 0.463
H 3.224 -1.610 -0.279
H 1.333 -3.496 1.112
C -1.264 -1.253 1.256
C 0.141 2.100 0.702
C -1.649 1.476 -0.818
C 0.171 2.947 -1.553
H 0.113 -0.804 3.355
C -2.787 1.635 -3.387

Structure: C[C@@]12CNCC[C@]1(CSc1cccc3ccccc13)C2